Computed bond dissociation enthalpies (isolated molecules, 298.15 K, from a machine-learned potential, ±2 kJ/mol)

CC(C)(C)COC(=O)NCC(F)(F)F:

{"bond": "C-C", "radicals_formed": "[CH3] + C[C](C)COC(=O)NCC(F)(F)F", "bond_dissociation_enthalpy_kj_per_mol": 368.9}
{"bond": "C-C", "radicals_formed": "C[C](C)C + [CH2]OC(=O)NCC(F)(F)F", "bond_dissociation_enthalpy_kj_per_mol": 368.3}
{"bond": "C-O", "radicals_formed": "[CH2]C(C)(C)C + [O]C(=O)NCC(F)(F)F", "bond_dissociation_enthalpy_kj_per_mol": 386.5}
{"bond": "C-O", "radicals_formed": "CC(C)(C)C[O] + O=[C]NCC(F)(F)F", "bond_dissociation_enthalpy_kj_per_mol": 419.2}
{"bond": "C-N", "radicals_formed": "CC(C)(C)CO[C]=O + [NH]CC(F)(F)F", "bond_dissociation_enthalpy_kj_per_mol": 427.3}
{"bond": "C-N", "radicals_formed": "CC(C)(C)COC([NH])=O + [CH2]C(F)(F)F", "bond_dissociation_enthalpy_kj_per_mol": 406.5}
{"bond": "C-C", "radicals_formed": "[CH2]NC(=O)OCC(C)(C)C + F[C](F)F", "bond_dissociation_enthalpy_kj_per_mol": 390.6}
{"bond": "C-F", "radicals_formed": "CC(C)(C)COC(=O)NC[C](F)F + [F]", "bond_dissociation_enthalpy_kj_per_mol": 535.9}
{"bond": "C-H", "radicals_formed": "[CH2]C(C)(C)COC(=O)NCC(F)(F)F + [H]", "bond_dissociation_enthalpy_kj_per_mol": 430.0}
{"bond": "C-H", "radicals_formed": "CC(C)(C)[CH]OC(=O)NCC(F)(F)F + [H]", "bond_dissociation_enthalpy_kj_per_mol": 414.8}
{"bond": "N-H", "radicals_formed": "CC(C)(C)COC(=O)[N]CC(F)(F)F + [H]", "bond_dissociation_enthalpy_kj_per_mol": 457.4}
{"bond": "C-H", "radicals_formed": "CC(C)(C)COC(=O)N[CH]C(F)(F)F + [H]", "bond_dissociation_enthalpy_kj_per_mol": 397.4}

CC(C)(C)COC(=O)NCCN:

{"bond": "C-C", "radicals_formed": "[CH3] + C[C](C)COC(=O)NCCN", "bond_dissociation_enthalpy_kj_per_mol": 366.5}
{"bond": "C-C", "radicals_formed": "C[C](C)C + [CH2]OC(=O)NCCN", "bond_dissociation_enthalpy_kj_per_mol": 363.5}
{"bond": "C-O", "radicals_formed": "[CH2]C(C)(C)C + NCCNC([O])=O", "bond_dissociation_enthalpy_kj_per_mol": 375.5}
{"bond": "C-O", "radicals_formed": "CC(C)(C)C[O] + NCCN[C]=O", "bond_dissociation_enthalpy_kj_per_mol": 410.4}
{"bond": "C-N", "radicals_formed": "CC(C)(C)CO[C]=O + [NH]CCN", "bond_dissociation_enthalpy_kj_per_mol": 424.6}
{"bond": "C-N", "radicals_formed": "CC(C)(C)COC([NH])=O + [CH2]CN", "bond_dissociation_enthalpy_kj_per_mol": 408.5}
{"bond": "C-C", "radicals_formed": "[CH2]NC(=O)OCC(C)(C)C + [CH2]N", "bond_dissociation_enthalpy_kj_per_mol": 325.7}
{"bond": "C-N", "radicals_formed": "[CH2]CNC(=O)OCC(C)(C)C + [NH2]", "bond_dissociation_enthalpy_kj_per_mol": 367.2}
{"bond": "C-H", "radicals_formed": "[CH2]C(C)(C)COC(=O)NCCN + [H]", "bond_dissociation_enthalpy_kj_per_mol": 429.4}
{"bond": "C-H", "radicals_formed": "CC(C)(C)[CH]OC(=O)NCCN + [H]", "bond_dissociation_enthalpy_kj_per_mol": 411.1}
{"bond": "N-H", "radicals_formed": "CC(C)(C)COC(=O)[N]CCN + [H]", "bond_dissociation_enthalpy_kj_per_mol": 453.3}
{"bond": "C-H", "radicals_formed": "CC(C)(C)COC(=O)N[CH]CN + [H]", "bond_dissociation_enthalpy_kj_per_mol": 387.2}
{"bond": "C-H", "radicals_formed": "CC(C)(C)COC(=O)NC[CH]N + [H]", "bond_dissociation_enthalpy_kj_per_mol": 391.8}
{"bond": "N-H", "radicals_formed": "CC(C)(C)COC(=O)NCC[NH] + [H]", "bond_dissociation_enthalpy_kj_per_mol": 417.3}

CC(C)(C)COC(=O)NCCO:

{"bond": "C-C", "radicals_formed": "[CH3] + C[C](C)COC(=O)NCCO", "bond_dissociation_enthalpy_kj_per_mol": 366.2}
{"bond": "C-C", "radicals_formed": "C[C](C)C + [CH2]OC(=O)NCCO", "bond_dissociation_enthalpy_kj_per_mol": 367.8}
{"bond": "C-O", "radicals_formed": "[CH2]C(C)(C)C + [O]C(=O)NCCO", "bond_dissociation_enthalpy_kj_per_mol": 381.2}
{"bond": "C-O", "radicals_formed": "CC(C)(C)C[O] + O=[C]NCCO", "bond_dissociation_enthalpy_kj_per_mol": 415.7}
{"bond": "C-N", "radicals_formed": "CC(C)(C)CO[C]=O + [NH]CCO", "bond_dissociation_enthalpy_kj_per_mol": 423.8}
{"bond": "C-N", "radicals_formed": "CC(C)(C)COC([NH])=O + [CH2]CO", "bond_dissociation_enthalpy_kj_per_mol": 409.8}
{"bond": "C-C", "radicals_formed": "[CH2]NC(=O)OCC(C)(C)C + [CH2]O", "bond_dissociation_enthalpy_kj_per_mol": 345.2}
{"bond": "C-O", "radicals_formed": "[CH2]CNC(=O)OCC(C)(C)C + [OH]", "bond_dissociation_enthalpy_kj_per_mol": 404.5}
{"bond": "C-H", "radicals_formed": "[CH2]C(C)(C)COC(=O)NCCO + [H]", "bond_dissociation_enthalpy_kj_per_mol": 428.8}
{"bond": "C-H", "radicals_formed": "CC(C)(C)[CH]OC(=O)NCCO + [H]", "bond_dissociation_enthalpy_kj_per_mol": 415.1}
{"bond": "N-H", "radicals_formed": "CC(C)(C)COC(=O)[N]CCO + [H]", "bond_dissociation_enthalpy_kj_per_mol": 449.6}
{"bond": "C-H", "radicals_formed": "CC(C)(C)COC(=O)N[CH]CO + [H]", "bond_dissociation_enthalpy_kj_per_mol": 392.6}
{"bond": "C-H", "radicals_formed": "CC(C)(C)COC(=O)NC[CH]O + [H]", "bond_dissociation_enthalpy_kj_per_mol": 389.1}
{"bond": "O-H", "radicals_formed": "CC(C)(C)COC(=O)NCC[O] + [H]", "bond_dissociation_enthalpy_kj_per_mol": 442.5}

CC(C)(C)COC(=O)NCCc1ccccc1:

{"bond": "C-C", "radicals_formed": "[CH3] + C[C](C)COC(=O)NCCc1ccccc1", "bond_dissociation_enthalpy_kj_per_mol": 368.4}
{"bond": "C-C", "radicals_formed": "C[C](C)C + [CH2]OC(=O)NCCc1ccccc1", "bond_dissociation_enthalpy_kj_per_mol": 366.3}
{"bond": "C-O", "radicals_formed": "[CH2]C(C)(C)C + [O]C(=O)NCCc1ccccc1", "bond_dissociation_enthalpy_kj_per_mol": 380.1}
{"bond": "C-O", "radicals_formed": "CC(C)(C)C[O] + O=[C]NCCc1ccccc1", "bond_dissociation_enthalpy_kj_per_mol": 415.3}
{"bond": "C-N", "radicals_formed": "CC(C)(C)CO[C]=O + [NH]CCc1ccccc1", "bond_dissociation_enthalpy_kj_per_mol": 430.0}
{"bond": "C-N", "radicals_formed": "CC(C)(C)COC([NH])=O + [CH2]Cc1ccccc1", "bond_dissociation_enthalpy_kj_per_mol": 410.3}
{"bond": "C-C", "radicals_formed": "[CH2]NC(=O)OCC(C)(C)C + [CH2]c1ccccc1", "bond_dissociation_enthalpy_kj_per_mol": 306.5}
{"bond": "C-C", "radicals_formed": "[CH2]CNC(=O)OCC(C)(C)C + [c]1ccccc1", "bond_dissociation_enthalpy_kj_per_mol": 439.8}
{"bond": "C-H", "radicals_formed": "[CH2]C(C)(C)COC(=O)NCCc1ccccc1 + [H]", "bond_dissociation_enthalpy_kj_per_mol": 426.1}
{"bond": "C-H", "radicals_formed": "CC(C)(C)[CH]OC(=O)NCCc1ccccc1 + [H]", "bond_dissociation_enthalpy_kj_per_mol": 411.8}
{"bond": "N-H", "radicals_formed": "CC(C)(C)COC(=O)[N]CCc1ccccc1 + [H]", "bond_dissociation_enthalpy_kj_per_mol": 454.7}
{"bond": "C-H", "radicals_formed": "CC(C)(C)COC(=O)N[CH]Cc1ccccc1 + [H]", "bond_dissociation_enthalpy_kj_per_mol": 394.9}
{"bond": "C-H", "radicals_formed": "CC(C)(C)COC(=O)NC[CH]c1ccccc1 + [H]", "bond_dissociation_enthalpy_kj_per_mol": 379.5}
{"bond": "C-H", "radicals_formed": "CC(C)(C)COC(=O)NCCc1[c]cccc1 + [H]", "bond_dissociation_enthalpy_kj_per_mol": 470.2}
{"bond": "C-H", "radicals_formed": "CC(C)(C)COC(=O)NCCc1c[c]ccc1 + [H]", "bond_dissociation_enthalpy_kj_per_mol": 470.8}
{"bond": "C-H", "radicals_formed": "CC(C)(C)COC(=O)NCCc1cc[c]cc1 + [H]", "bond_dissociation_enthalpy_kj_per_mol": 472.5}

CC(C)(C)COC(=O)NCF:

{"bond": "C-C", "radicals_formed": "[CH3] + C[C](C)COC(=O)NCF", "bond_dissociation_enthalpy_kj_per_mol": 366.2}
{"bond": "C-C", "radicals_formed": "C[C](C)C + [CH2]OC(=O)NCF", "bond_dissociation_enthalpy_kj_per_mol": 367.6}
{"bond": "C-O", "radicals_formed": "[CH2]C(C)(C)C + [O]C(=O)NCF", "bond_dissociation_enthalpy_kj_per_mol": 385.0}
{"bond": "C-O", "radicals_formed": "CC(C)(C)C[O] + O=[C]NCF", "bond_dissociation_enthalpy_kj_per_mol": 419.3}
{"bond": "C-N", "radicals_formed": "CC(C)(C)CO[C]=O + [NH]CF", "bond_dissociation_enthalpy_kj_per_mol": 422.7}
{"bond": "C-N", "radicals_formed": "CC(C)(C)COC([NH])=O + [CH2]F", "bond_dissociation_enthalpy_kj_per_mol": 425.6}
{"bond": "C-F", "radicals_formed": "[CH2]NC(=O)OCC(C)(C)C + [F]", "bond_dissociation_enthalpy_kj_per_mol": 462.2}
{"bond": "C-H", "radicals_formed": "[CH2]C(C)(C)COC(=O)NCF + [H]", "bond_dissociation_enthalpy_kj_per_mol": 428.8}
{"bond": "C-H", "radicals_formed": "CC(C)(C)[CH]OC(=O)NCF + [H]", "bond_dissociation_enthalpy_kj_per_mol": 414.2}
{"bond": "N-H", "radicals_formed": "CC(C)(C)COC(=O)[N]CF + [H]", "bond_dissociation_enthalpy_kj_per_mol": 461.9}
{"bond": "C-H", "radicals_formed": "CC(C)(C)COC(=O)N[CH]F + [H]", "bond_dissociation_enthalpy_kj_per_mol": 417.4}

CC(C)(C)COC(=O)NCO:

{"bond": "C-C", "radicals_formed": "[CH3] + C[C](C)COC(=O)NCO", "bond_dissociation_enthalpy_kj_per_mol": 370.4}
{"bond": "C-C", "radicals_formed": "C[C](C)C + [CH2]OC(=O)NCO", "bond_dissociation_enthalpy_kj_per_mol": 366.8}
{"bond": "C-O", "radicals_formed": "[CH2]C(C)(C)C + [O]C(=O)NCO", "bond_dissociation_enthalpy_kj_per_mol": 385.2}
{"bond": "C-O", "radicals_formed": "CC(C)(C)C[O] + O=[C]NCO", "bond_dissociation_enthalpy_kj_per_mol": 419.4}
{"bond": "C-N", "radicals_formed": "CC(C)(C)CO[C]=O + [NH]CO", "bond_dissociation_enthalpy_kj_per_mol": 429.1}
{"bond": "C-N", "radicals_formed": "CC(C)(C)COC([NH])=O + [CH2]O", "bond_dissociation_enthalpy_kj_per_mol": 411.0}
{"bond": "C-O", "radicals_formed": "[CH2]NC(=O)OCC(C)(C)C + [OH]", "bond_dissociation_enthalpy_kj_per_mol": 391.3}
{"bond": "C-H", "radicals_formed": "[CH2]C(C)(C)COC(=O)NCO + [H]", "bond_dissociation_enthalpy_kj_per_mol": 430.1}
{"bond": "C-H", "radicals_formed": "CC(C)(C)[CH]OC(=O)NCO + [H]", "bond_dissociation_enthalpy_kj_per_mol": 413.5}
{"bond": "N-H", "radicals_formed": "CC(C)(C)COC(=O)[N]CO + [H]", "bond_dissociation_enthalpy_kj_per_mol": 455.1}
{"bond": "C-H", "radicals_formed": "CC(C)(C)COC(=O)N[CH]O + [H]", "bond_dissociation_enthalpy_kj_per_mol": 405.9}
{"bond": "O-H", "radicals_formed": "CC(C)(C)COC(=O)NC[O] + [H]", "bond_dissociation_enthalpy_kj_per_mol": 449.9}

CC(C)(C)COC(=O)NCS(C)(=O)=O:

{"bond": "C-C", "radicals_formed": "[CH3] + C[C](C)COC(=O)NCS(C)(=O)=O", "bond_dissociation_enthalpy_kj_per_mol": 367.6}
{"bond": "C-C", "radicals_formed": "C[C](C)C + [CH2]OC(=O)NCS(C)(=O)=O", "bond_dissociation_enthalpy_kj_per_mol": 369.6}
{"bond": "C-O", "radicals_formed": "[CH2]C(C)(C)C + CS(=O)(=O)CNC([O])=O", "bond_dissociation_enthalpy_kj_per_mol": 389.6}
{"bond": "C-O", "radicals_formed": "CC(C)(C)C[O] + CS(=O)(=O)CN[C]=O", "bond_dissociation_enthalpy_kj_per_mol": 421.7}
{"bond": "C-N", "radicals_formed": "CC(C)(C)CO[C]=O + CS(=O)(=O)C[NH]", "bond_dissociation_enthalpy_kj_per_mol": 430.3}
{"bond": "C-N", "radicals_formed": "CC(C)(C)COC([NH])=O + [CH2]S(C)(=O)=O", "bond_dissociation_enthalpy_kj_per_mol": 416.4}
{"bond": "C-S", "radicals_formed": "[CH2]NC(=O)OCC(C)(C)C + C[S](=O)=O", "bond_dissociation_enthalpy_kj_per_mol": 278.8}
{"bond": "C-S", "radicals_formed": "CC(C)(C)COC(=O)NC[S](=O)=O + [CH3]", "bond_dissociation_enthalpy_kj_per_mol": 300.2}
{"bond": "C-H", "radicals_formed": "[CH2]C(C)(C)COC(=O)NCS(C)(=O)=O + [H]", "bond_dissociation_enthalpy_kj_per_mol": 430.0}
{"bond": "C-H", "radicals_formed": "CC(C)(C)[CH]OC(=O)NCS(C)(=O)=O + [H]", "bond_dissociation_enthalpy_kj_per_mol": 415.4}
{"bond": "N-H", "radicals_formed": "CC(C)(C)COC(=O)[N]CS(C)(=O)=O + [H]", "bond_dissociation_enthalpy_kj_per_mol": 464.7}
{"bond": "C-H", "radicals_formed": "CC(C)(C)COC(=O)N[CH]S(C)(=O)=O + [H]", "bond_dissociation_enthalpy_kj_per_mol": 392.6}
{"bond": "C-H", "radicals_formed": "[CH2]S(=O)(=O)CNC(=O)OCC(C)(C)C + [H]", "bond_dissociation_enthalpy_kj_per_mol": 435.6}

CC(C)(C)COC(=O)NC[N+](=O)[O-]:

{"bond": "C-C", "radicals_formed": "[CH3] + C[C](C)COC(=O)NC[N+](=O)[O-]", "bond_dissociation_enthalpy_kj_per_mol": 365.9}
{"bond": "C-C", "radicals_formed": "C[C](C)C + [CH2]OC(=O)NC[N+](=O)[O-]", "bond_dissociation_enthalpy_kj_per_mol": 371.6}
{"bond": "C-O", "radicals_formed": "[CH2]C(C)(C)C + [O]C(=O)NC[N+](=O)[O-]", "bond_dissociation_enthalpy_kj_per_mol": 394.0}
{"bond": "C-O", "radicals_formed": "CC(C)(C)C[O] + O=[C]NC[N+](=O)[O-]", "bond_dissociation_enthalpy_kj_per_mol": 428.5}
{"bond": "C-N", "radicals_formed": "CC(C)(C)CO[C]=O + [NH]C[N+](=O)[O-]", "bond_dissociation_enthalpy_kj_per_mol": 425.1}
{"bond": "C-N", "radicals_formed": "CC(C)(C)COC([NH])=O + [CH2][N+](=O)[O-]", "bond_dissociation_enthalpy_kj_per_mol": 409.4}
{"bond": "C-H", "radicals_formed": "[CH2]C(C)(C)COC(=O)NC[N+](=O)[O-] + [H]", "bond_dissociation_enthalpy_kj_per_mol": 430.2}
{"bond": "C-H", "radicals_formed": "CC(C)(C)[CH]OC(=O)NC[N+](=O)[O-] + [H]", "bond_dissociation_enthalpy_kj_per_mol": 417.3}
{"bond": "N-H", "radicals_formed": "CC(C)(C)COC(=O)[N]C[N+](=O)[O-] + [H]", "bond_dissociation_enthalpy_kj_per_mol": 467.4}
{"bond": "C-H", "radicals_formed": "CC(C)(C)COC(=O)N[CH][N+](=O)[O-] + [H]", "bond_dissociation_enthalpy_kj_per_mol": 371.6}
{"bond": "C-N", "radicals_formed": "[CH2]NC(=O)OCC(C)(C)C + O=[N+][O-]", "bond_dissociation_enthalpy_kj_per_mol": 237.6}